Bonds broken and formed (calculated, gas phase, 298.15 K, bond dissociation enthalpies in kcal/mol, machine-learned potential, ±0.5 kcal/mol)

C#Cc1c[nH]c(C2CC2)n1 + [H][H] (hydrogen) → C#C (acetylene) + c1c[nH]c(C2CC2)n1
Broken: C-C in C#Cc1c[nH]c(C2CC2)n1 144.4, H-H in [H][H] (hydrogen) 104.1
Formed: C-H in C#C (acetylene) 133.2, C-H in c1c[nH]c(C2CC2)n1 117.4
ΔH = 248.5 - 250.6 = -2.1 kcal/mol